## Conformers, computed (gas phase, atoms numbered as in the SMILES, hydrogens last, ±0.004 eV)

### COC[C@H]1COC(=O)[C@@H]1c1ccc(F)cc1

conformer,shape,ΔE (eV)
1,C1-O2-C3-C4 -179°; O2-C3-C4-C5 -62°; C7-C9-C10-C11 -39°,0.000
2,C1-O2-C3-C4 177°; O2-C3-C4-C5 61°; C7-C9-C10-C11 134°,0.031
3,C1-O2-C3-C4 178°; O2-C3-C4-C5 -177°; C7-C9-C10-C11 -13°,0.057
4,C1-O2-C3-C4 -180°; O2-C3-C4-C5 59°; C7-C9-C10-C11 -117°,0.058

### COC[C@](O)(OC)C(N)=O

conformer,shape,ΔE (eV)
1,C1-O2-C3-C4 -96°; O2-C3-C4-O5 177°; C3-C4-O5-H16 132°; C3-C4-O6-C7 179°; C3-C4-C8-N9 53°; hydrogen bond O5-H···O10 1.93 Å; hydrogen bond N9-H···O2 2.03 Å,0.000
2,C1-O2-C3-C4 -93°; O2-C3-C4-O5 178°; C3-C4-O5-H16 140°; C3-C4-O6-C7 77°; C3-C4-C8-N9 47°; hydrogen bond O5-H···O10 1.93 Å; hydrogen bond N9-H···O2 2.03 Å,0.098
3,C1-O2-C3-C4 78°; O2-C3-C4-O5 -78°; C3-C4-O5-H16 121°; C3-C4-O6-C7 173°; C3-C4-C8-N9 69°; hydrogen bond O5-H···O10 1.95 Å,0.113
4,C1-O2-C3-C4 -179°; O2-C3-C4-O5 45°; C3-C4-O5-H16 -40°; C3-C4-O6-C7 -176°; C3-C4-C8-N9 -119°; hydrogen bond O5-H···O2 2.06 Å,0.130